## Heats of reaction (calculated, isolated molecules, 298.15 K, machine-learned potential, ±0.02 eV)

reaction	type	ΔH (eV)	Gibbs energy of reaction (eV)
N#CC1COC(N)C1 + ClCl -> N#CC1COC(N)C1Cl + Cl	chlorination of a saturated carbon	-1.200	-1.173
N#CC1COC(N)C1 + C -> C#N + CC1COC(N)C1	exchange of groups with methane	0.358	0.333
N#CC1COC(N)C1 + O -> NC(=O)C1COC(N)C1	addition of water to the C≡N bond	-0.830	-0.326
N#CC1COC(N)C1 + ClCl -> N#CC1(Cl)COC(N)C1 + Cl	chlorination of a saturated carbon	-1.103	-1.072
CN=NCC(F)F + ClCl -> CN=NC(Cl)C(F)F + Cl	chlorination of a saturated carbon	-1.139	-1.109
CN=NCC(F)F + C -> CC(F)F + CN=NC	exchange of groups with methane	0.025	-0.034
CN=NCC(F)F + ClCl -> CN=NCC(F)(F)Cl + Cl	chlorination of a saturated carbon	-1.256	-1.217
CN=NCC(F)F + C -> CCN=NC + FCF	exchange of groups with methane	0.289	0.216
Cc1cscc1C(N)=O + O[N+](=O)[O-] -> Cc1c(C(N)=O)csc1[N+](=O)[O-] + O	nitration of the aromatic ring with nitric acid	-1.082	-1.024
Cc1cscc1C(N)=O + O -> Cc1cscc1C(=O)O + N	hydrolysis of the C(=O)-N bond	-0.018	-0.009
Cc1cscc1C(N)=O + ClCl -> NC(=O)c1cscc1CCl + Cl	chlorination of a saturated carbon	-1.191	-1.143
Cc1cscc1C(N)=O + O[N+](=O)[O-] -> Cc1csc([N+](=O)[O-])c1C(N)=O + O	nitration of the aromatic ring with nitric acid	-0.996	-0.935
Cc1cscc1C(N)=O + C -> Cc1cscc1C + NC=O	exchange of groups with methane	0.342	0.239
Cc1cscc1C(N)=O + ClCl -> Cc1csc(Cl)c1C(N)=O + Cl	chlorination of the aromatic ring	-1.049	-1.027
Cc1cscc1C(N)=O + ClCl -> Cc1c(C(N)=O)csc1Cl + Cl	chlorination of the aromatic ring	-1.115	-1.102
N#CCC(N)O -> N#CCC(N)=O + [H][H]	loss of hydrogen from the alcohol	0.133	-0.262
N#CCC(N)O + C -> CCC#N + NCO	exchange of groups with methane	0.323	0.222
N#CCC(N)O + ClCl -> N#CCC(N)(O)Cl + Cl	chlorination of a saturated carbon	-1.392	-1.358
N#CCC(N)O + C -> C#N + CCC(N)O	exchange of groups with methane	0.451	0.425
N#CCC(N)O -> N#CC=CN + O	loss of water	0.279	-0.213
N#CCC(N)O + O -> NC(=O)CC(N)O	addition of water to the C≡N bond	-0.850	-0.351
N#CCC(N)O + ClCl -> N#CC(Cl)C(N)O + Cl	chlorination of a saturated carbon	-1.009	-0.983
OC1CC(F)O1 -> O=C1CC(F)O1 + [H][H]	loss of hydrogen from the alcohol	0.174	-0.187
OC1CC(F)O1 + ClCl -> OC1(Cl)CC(F)O1 + Cl	chlorination of a saturated carbon	-1.427	-1.396
OC1CC(F)O1 -> FC1C=CO1 + O	loss of water	1.205	0.729
OC1CC(F)O1 + ClCl -> OC1CC(F)(Cl)O1 + Cl	chlorination of a saturated carbon	-1.364	-1.330
C=CC1CNC1=O + Br -> CC(Br)C1CNC1=O	addition of hydrogen bromide to the C=C bond	-0.903	-0.424
C=CC1CNC1=O + BrBr -> O=C1NCC1C(Br)CBr	addition of bromine to the C=C bond	-1.304	-0.785
C=CC1CNC1=O + ClCl -> C=CC1(Cl)CNC1=O + Cl	chlorination of a saturated carbon	-1.220	-1.180
C=CC1CNC1=O + Cl -> CC(Cl)C1CNC1=O	addition of hydrogen chloride to the C=C bond	-0.817	-0.338
C=CC1CNC1=O + Cl -> O=C1NCC1CCCl	addition of hydrogen chloride to the C=C bond	-0.684	-0.212
C=CC1CNC1=O + C -> C=C + CC1CNC1=O	exchange of groups with methane	0.187	0.156
C=CC1CNC1=O + C=CC=C -> O=C1NCC1C1CC=CCC1	Diels-Alder reaction with 1,3-butadiene	-1.771	-1.122
C=CC1CNC1=O + [H][H] -> CCC1CNC1=O	hydrogenation of the C=C bond	-1.345	-0.961
CC(=N)NC(C)=O + ClCl -> CC(=O)NC(=N)CCl + Cl	chlorination of a saturated carbon	-1.146	-1.112
CC(=N)NC(C)=O + O -> CC(=N)N + CC(=O)O	hydrolysis of the C(=O)-N bond	0.000	-0.061
CC(=N)NC(C)=O + C -> CC + CC(=N)NC=O	exchange of groups with methane	0.385	0.381
CC(=N)NC(C)=O + [H][H] -> CC(=O)NC(C)N	hydrogenation of the C=N bond	-0.726	-0.365
CC(=N)NC(C)=O + ClCl -> CC(=N)NC(=O)CCl + Cl	chlorination of a saturated carbon	-1.116	-1.075
CCCC=COC(C)=O + C -> C=COC(C)=O + CCCC	exchange of groups with methane	0.201	0.119
CCCC=COC(C)=O + [H][H] -> CCCCCOC(C)=O	hydrogenation of the C=C bond	-1.234	-0.871
CCCC=COC(C)=O + O -> CCCC(O)COC(C)=O	addition of water to the C=C bond	-0.485	-0.005
CCCC=COC(C)=O + Br -> CCCC(Br)COC(C)=O	addition of hydrogen bromide to the C=C bond	-0.750	-0.281
CCCC=COC(C)=O + ClCl -> CC(=O)OC=CCCCCl + Cl	chlorination of a saturated carbon	-1.256	-1.223
CCCC=COC(C)=O + O -> CC(=O)O + CCCC=CO	hydrolysis of the C(=O)-O bond	0.031	-0.022
CCCC=COC(C)=O + BrBr -> CCCC(Br)C(Br)OC(C)=O	addition of bromine to the C=C bond	-1.243	-0.739
CCCC=COC(C)=O + ClCl -> CCC(Cl)C=COC(C)=O + Cl	chlorination of a saturated carbon	-1.328	-1.296
C#CC1CCN(O)CC1 + ClCl -> C#CC1(Cl)CCN(O)CC1 + Cl	chlorination of a saturated carbon	-1.240	-1.196
C#CC1CCN(O)CC1 + [H][H] -> C=CC1CCN(O)CC1	hydrogenation of the C#C bond to C=C	-1.749	-1.368
C#CC1CCN(O)CC1 + ClCl -> C#CC1CCN(O)C(Cl)C1 + Cl	chlorination of a saturated carbon	-1.486	-1.446
C#CC1CCN(O)CC1 + C -> C#C + CC1CCN(O)CC1	exchange of groups with methane	0.277	0.283
CC#CC(O)C(=O)CO + [H][H] -> CC=CC(O)C(=O)CO	hydrogenation of the C#C bond to C=C	-1.829	-1.400
CC#CC(O)C(=O)CO + CO -> CC#CC(O)C(O)(CO)OC	addition of methanol to the carbonyl group	-0.491	0.102
CC#CC(O)C(=O)CO + ClCl -> CC#CC(O)(Cl)C(=O)CO + Cl	chlorination of a saturated carbon	-1.314	-1.277
CC#CC(O)C(=O)CO + ClCl -> CC#CC(O)C(=O)C(O)Cl + Cl	chlorination of a saturated carbon	-1.343	-1.301
CC#CC(O)C(=O)CO + [H][H] -> CC#CC(O)C(O)CO	hydrogenation of the C=O bond	-0.758	-0.335
CC#CC(O)C(=O)CO + C#N -> CC#CC(O)C(O)(C#N)CO	addition of hydrogen cyanide to the carbonyl group	-0.567	-0.053
CC#CC(O)C(=O)CO + C -> CC#CC(C)O + O=CCO	exchange of groups with methane	0.339	0.256
CC#CC(O)C(=O)CO + NO -> CC#CC(O)C(CO)=NO + O	oxime formation	-0.338	-0.261
N#Cc1cocc1F + O[N+](=O)[O-] -> N#Cc1coc([N+](=O)[O-])c1F + O	nitration of the aromatic ring with nitric acid	-0.839	-0.789
N#Cc1cocc1F + ClCl -> N#Cc1coc(Cl)c1F + Cl	chlorination of the aromatic ring	-1.047	-1.031
N#Cc1cocc1F + ClCl -> N#Cc1c(F)coc1Cl + Cl	chlorination of the aromatic ring	-1.094	-1.076
N#Cc1cocc1F + C -> C#N + Cc1cocc1F	exchange of groups with methane	0.239	0.207
N#Cc1cocc1F + O[N+](=O)[O-] -> N#Cc1c(F)coc1[N+](=O)[O-] + O	nitration of the aromatic ring with nitric acid	-0.829	-0.776
N#Cc1cocc1F + O -> NC(=O)c1cocc1F	addition of water to the C≡N bond	-0.915	-0.434
CS(=O)NC(N)=O + O -> CS(N)=O + NC(=O)O	hydrolysis of the C(=O)-N bond	-0.122	-0.162
CS(=O)NC(N)=O + O -> CS(=O)NC(=O)O + N	hydrolysis of the C(=O)-N bond	0.077	0.086
CS(=O)NC(N)=O + ClCl -> NC(=O)NS(=O)CCl + Cl	chlorination of a saturated carbon	-1.034	-0.992